## Computed isomers (isolated molecules, 298.15 K)

### C10H17F3NO2P (±0.3 kcal/mol)

isomer: relative enthalpy (kcal/mol)
CP(C)[C@@H]1CC[C@H]([N+](=O)[O-])C[C@H](C(F)(F)F)C1: 0.8
CP(C)[C@@H]1CC[C@@H]([N+](=O)[O-])C[C@@H](C(F)(F)F)C1: 0.4
CP(C)[C@@H]1CC[C@H]([N+](=O)[O-])C[C@@H](C(F)(F)F)C1: 0.3
CP(C)[C@@H]1CC[C@@H]([N+](=O)[O-])C[C@H](C(F)(F)F)C1: 0.0

### C12H10N2O3 (±0.3 kcal/mol)

CO[C@@H]1C(=O)NC(=O)[C@@H]1c1ccc(C#N)cc1: 1.5
CO[C@@H]1C(=O)NC(=O)[C@H]1c1ccc(C#N)cc1: 0.0

### C6H5NO5 (±0.5 kcal/mol)

COC(=O)c1cocc1[N+](=O)[O-]: 60.6
CC(=O)Oc1cocc1[N+](=O)[O-]: 60.4
COC(=O)c1ccc([N+](=O)[O-])o1: 58.6
CC(=O)Oc1cc(C(=O)O)on1: 0.0

### C5H4F3NO2 (±0.5 kcal/mol)

O=C/C=C/C=N/OC(F)(F)F: 50.1
NC(=O)[C@@H]1C=C1OC(F)(F)F: 45.4
COc1cc(C(F)(F)F)no1: 43.5
C=C[C@@H](OC#N)OC(F)(F)F: 36.3
N#CC[C@@H]1O[C@@H]1OC(F)(F)F: 29.3
N#CC/C(O)=C/OC(F)(F)F: 16.5
O=C(O)/N=C/C=C/C(F)(F)F: 4.9
N#CCC(=O)OCC(F)(F)F: 0.0

### C5H10N2O2 (±0.19 kcal/mol)

CC(=O)O[C@@H]1N[C@@H]1CN: 0.0
CC(=O)O[C@@H]1N[C@H]1CN: 0.0

### C15H11F3 (±0.3 kcal/mol)

C#C/C=C/C=C\C=C/c1ccc(C(F)(F)F)cc1: 4.1
C#C/C=C/C=C/C=C\c1ccc(C(F)(F)F)cc1: 2.4
C#C/C=C/C=C\C=C\c1ccc(C(F)(F)F)cc1: 1.4
C#C/C=C/C=C/C=C/c1ccc(C(F)(F)F)cc1: 0.0